Computed heats of reaction (gas phase, 298.15 K, from a machine-learned potential, ±0.6 kcal/mol)

reaction: type; heat of reaction (kcal/mol)
- CSCN=CCCl + C ⇌ CC=NCSC + CCl: exchange of groups with methane; 2.8
- CSCN=CCO + [H][H] ⇌ CSCNCCO: hydrogenation of the C=N bond; -21.2
- CSCN=CCS(C)(=O)=O + C ⇌ CC=NCSC + CS(C)(=O)=O: exchange of groups with methane; 4.0
- CSCN=CC[N+](=O)[O-] + 3 [H][H] ⇌ CSCN=CCN + 2 O: reduction of the nitro group with hydrogen; -106.4
- ClCC=NCBr + N ⇌ NCN=CCCl + Br: exchange of bromine for amino; 0.4
- ClCC=NCC1CC1 + O ⇌ OCC=NCC1CC1 + Cl: exchange of chlorine for hydroxyl; 2.7
- ClCC=NCc1ccccc1 + [H][H] ⇌ ClCCNCc1ccccc1: hydrogenation of the C=N bond; -23.4
- ClCN=CCC1CC1 + [H][H] ⇌ CC(C)CC=NCCl: opening of the three-membered ring with hydrogen; -38.2
- ClCN=CCCc1ccccc1 + C ⇌ CCC=NCCl + Cc1ccccc1: exchange of groups with methane; 2.6
- FC(F)(F)CC=NCBr + ClCl ⇌ FC(F)(F)CC=NC(Cl)Br + Cl: chlorination of a saturated carbon; -27.3
- FC(F)(F)CC=NCC(F)(F)F + C ⇌ CCC=NCC(F)(F)F + FC(F)F: exchange of groups with methane; 6.9
- FC(F)(F)CN=CCBr + N ⇌ NCC=NCC(F)(F)F + Br: exchange of bromine for amino; 3.2